Computed geometry (isolated molecules, Å, at the energy minimum):

C=CCN[C@H]1C[C@H](OC(F)(F)F)N[C@H](CN)[C@@H](S(C)(=O)=O)C1, C12H22F3N3O3S

Rotational constants (GHz): 0.243, 0.219, 0.137

44
C=CCN[C@H]1C[C@H](OC(F)(F)F)N[C@H](CN)[C@@H](S(C)(=O)=O)C1
H 0.014 1.381 -1.019
N -2.015 -3.141 -1.602
H -2.761 -3.714 -1.969
H -1.151 -3.463 -2.018
C 2.144 4.461 2.530
O 2.244 -0.927 -2.454
H -1.960 -1.508 -2.978
H -1.597 1.268 1.103
C -0.866 0.617 1.590
C -0.529 -2.694 2.709
H 1.199 0.112 1.466
H 0.477 -1.585 -0.431
N -2.012 -1.184 0.338
C 2.354 2.446 1.037
F 0.546 -3.452 2.848
F -0.917 -2.298 3.931
H -0.820 0.144 -3.782
H 1.164 4.157 2.870
H -2.218 -2.177 0.325
H 2.550 2.501 -0.043
C -1.400 -0.803 1.550
C 0.061 -0.767 -1.027
H -1.828 0.203 -1.205
H 1.627 0.690 -0.836
C 0.519 0.816 0.984
H 0.608 1.135 -3.331
H 2.966 1.619 1.408
O -0.240 -1.672 1.907
O 0.347 -2.361 -3.124
H 3.818 4.046 1.348
H -3.286 -1.518 -1.819
H -2.122 -0.948 2.351
F -1.524 -3.464 2.237
H -0.797 0.924 2.632
N 0.970 2.150 1.363
C 2.830 3.724 1.659
H 0.365 2.852 0.948
H 2.561 5.373 2.930
S 0.830 -1.105 -2.618
H 0.720 -0.044 -4.662
C -2.227 -1.743 -1.948
C 0.587 0.585 -0.529
C -1.491 -0.813 -0.972
C 0.263 0.174 -3.700

C=CCN[C@H]1C[C@H](OC(F)(F)F)N[C@@H](CN)[C@@H](S(C)(=O)=O)C1, C12H22F3N3O3S

Rotational constants (GHz): 0.245, 0.208, 0.142

44
C=CCN[C@H]1C[C@H](OC(F)(F)F)N[C@@H](CN)[C@@H](S(C)(=O)=O)C1
H 1.510 -1.998 -0.987
H 1.904 0.287 -3.880
C -1.022 -0.301 -1.314
H 0.556 -0.777 2.389
F 1.663 -4.496 1.797
C -1.245 0.717 -0.152
O 0.711 -2.891 0.709
H -3.675 -0.259 2.503
H 2.259 1.614 -5.120
H 0.142 2.675 -4.634
H -4.004 1.401 3.067
H 2.175 -0.511 0.569
C -3.507 0.797 2.311
S -1.786 1.163 2.502
H 1.170 1.958 1.214
H -1.976 -0.418 -1.835
C 1.241 1.210 2.003
O -1.388 0.659 3.787
H 0.780 0.431 -1.839
C 0.496 -0.054 1.568
H -3.847 1.087 1.322
O -1.595 2.551 2.189
C 1.844 -3.574 0.866
C 1.596 1.195 -4.378
H -1.344 -2.089 -0.134
H -0.585 1.573 -0.294
H -1.473 0.969 -3.611
H -1.507 -0.803 1.371
C -0.999 0.155 1.246
H 3.213 1.709 2.229
C -0.563 1.287 -3.093
C -0.621 -1.696 -0.847
H 0.781 1.621 2.900
H 2.782 0.391 3.070
H -0.636 -2.364 -1.706
N 1.181 -0.536 0.375
F 2.232 -4.192 -0.259
H -2.260 1.111 -0.210
C 0.772 -1.749 -0.228
N 2.654 0.869 2.187
C 0.428 1.773 -4.105
H -0.858 2.144 -2.467
F 2.876 -2.802 1.241
N -0.072 0.161 -2.320

C=CCN[C@H]1C[C@@H](OC(F)(F)F)N[C@H](CN)[C@H](S(C)(=O)=O)C1, C12H22F3N3O3S

Rotational constants (GHz): 0.299, 0.208, 0.144

44
C=CCN[C@H]1C[C@@H](OC(F)(F)F)N[C@H](CN)[C@H](S(C)(=O)=O)C1
H 0.641 -2.041 1.238
H 1.792 -2.379 -0.026
H -4.545 0.935 1.501
H -1.585 3.814 1.375
C -1.923 3.398 0.430
C -3.070 0.053 0.400
H -1.213 1.349 1.866
N -1.162 -0.876 -0.730
H -2.855 2.857 0.561
C 4.121 0.381 -1.287
F -2.844 -3.251 -0.866
C -0.718 0.915 0.993
N -3.581 0.658 1.632
H -3.570 -0.875 0.118
C 0.989 -1.703 0.261
O -0.646 -3.190 -0.484
C 1.505 -0.268 0.364
H -2.016 4.177 -0.323
N 2.895 -0.285 0.820
H 0.275 -1.855 -1.765
O -1.102 1.853 -1.485
H -1.116 -0.212 -1.487
H 1.246 1.443 1.635
H 0.644 -0.065 2.308
H -3.590 -0.030 2.375
H 3.574 -1.577 -0.661
C -1.630 -3.648 -1.264
H -3.215 0.757 -0.420
C 3.872 -0.632 -0.200
H 4.821 -0.844 0.299
F -1.622 -4.976 -1.213
H -1.479 -1.035 1.297
H 3.861 2.266 -2.170
F -1.500 -3.285 -2.544
S -0.683 2.299 -0.179
H 1.412 0.218 -0.618
C 3.602 1.605 -1.356
C 0.704 0.528 1.392
O 0.583 2.968 -0.053
C -0.131 -1.846 -0.756
C -1.581 -0.273 0.516
H 3.130 0.625 1.196
H 4.807 0.056 -2.063
H 2.900 1.987 -0.626

CC#C[C@H]1NC(=O)[C@H]1CN, C7H10N2O

Rotational constants (GHz): 2.378, 0.854, 0.732

20
CC#C[C@H]1NC(=O)[C@H]1CN
H -0.635 2.769 0.727
N -0.969 1.859 0.457
H -2.645 -0.413 0.316
C -1.119 -0.954 -1.130
H 3.193 -1.651 1.953
C -1.830 1.451 -0.524
C -1.712 -0.016 -0.083
O -2.410 2.039 -1.398
H 3.328 -1.420 0.209
N -0.061 -0.407 -1.964
H -1.215 0.443 2.037
H 3.803 -0.126 1.311
C 3.084 -0.927 1.149
C -0.772 0.531 1.045
H -0.738 -1.843 -0.626
H 0.707 -0.080 -1.394
C 0.601 0.041 1.076
C 1.725 -0.398 1.115
H -1.928 -1.280 -1.783
H -0.406 0.382 -2.495

CS(=O)(=O)[C@H]1CC[C@H]1O, C5H10O3S

Rotational constants (GHz): 2.243, 1.330, 1.069

19
CS(=O)(=O)[C@H]1CC[C@H]1O
H -2.925 1.562 0.416
C 1.919 -0.313 -0.646
C 1.223 0.108 0.661
C -2.165 0.913 0.845
H 0.731 1.889 0.167
H -2.629 0.121 1.427
H 2.964 -0.602 -0.576
H -1.454 1.484 1.436
O 1.079 1.465 0.961
H 0.423 -1.552 -1.800
H -0.496 -1.364 1.001
O -2.198 -0.703 -1.198
H 1.686 -0.355 1.530
S -1.311 0.198 -0.522
O -0.697 1.271 -1.268
H 1.206 -2.401 -0.457
H 1.797 0.454 -1.407
C -0.022 -0.740 0.246
C 0.867 -1.433 -0.815